Geometry (calculated, isolated molecules, Å, at the energy minimum):

**O=C1CC[C@H](O)C[C@@H]1F, C6H9FO2**

18
O=C1CC[C@H](O)C[C@@H]1F
H 1.922 -0.652 1.305
H 0.380 1.088 2.332
H 0.973 1.566 0.732
O 1.710 -0.247 -1.264
O -2.024 1.125 1.473
C 0.770 -0.959 -0.473
C 0.359 0.845 1.273
C -1.057 0.926 0.775
H 1.326 0.601 -1.502
F -0.462 1.542 -1.427
H -1.311 -1.509 -0.492
H -0.698 -0.981 -2.060
C -0.659 -0.786 -0.988
H 1.049 -2.007 -0.577
C 0.879 -0.575 1.001
C -1.212 0.598 -0.703
H -2.251 0.713 -1.002
H 0.305 -1.288 1.597

Rotational constants (GHz): 2.402, 1.561, 1.247

**O=C1CC[C@H](O)C[C@@H]1c1ccccc1, C12H14O2**

28
O=C1CC[C@H](O)C[C@@H]1c1ccccc1
C -1.712 -1.448 -1.673
H 1.015 1.848 4.696
H -0.811 2.645 0.908
H -0.141 0.401 -2.983
H 1.424 0.854 -1.115
H 1.461 -0.479 3.980
C -0.432 0.218 -0.225
C 0.415 -0.430 -2.527
C -0.462 -1.665 -2.528
C -1.337 -1.012 -0.274
H -2.327 -0.662 -2.120
H 2.143 0.023 -3.308
C 0.076 2.393 2.845
H -0.737 -1.919 -3.551
C 0.802 -0.044 -1.108
C 0.971 0.210 3.307
H 0.777 -1.239 1.743
H -0.127 3.409 3.151
H 0.123 -2.498 -2.131
H -2.312 -2.352 -1.602
C 0.717 1.517 3.712
O -1.707 -1.607 0.711
C -0.054 0.656 1.163
O 1.556 -0.735 -3.314
H -1.005 1.024 -0.699
C -0.308 1.960 1.579
C 0.589 -0.217 2.042
H 1.402 -0.850 -0.679

Rotational constants (GHz): 1.391, 0.410, 0.366

**O=C1CC[C@H](S)C[C@H]1CO, C7H12O2S**

22
O=C1CC[C@H](S)C[C@H]1CO
C 0.206 0.827 -0.269
O 0.392 1.643 1.983
H 1.534 -1.611 0.514
H 1.201 0.566 -0.649
H 0.603 -0.808 2.706
C -0.347 -1.630 -0.553
H -0.970 -0.025 -1.868
C -0.804 -0.187 -0.803
H -1.007 -0.818 2.012
H -1.218 -2.280 -0.491
C 0.475 -1.754 0.741
H 0.378 -2.760 1.144
C 0.249 0.692 1.240
H -1.075 2.552 -0.283
S 0.719 -2.263 -1.886
H -0.203 -2.243 -2.855
C 0.055 -0.712 1.771
H -1.766 -0.027 -0.306
O 0.906 3.164 -0.317
H -0.174 2.299 -1.781
H 0.950 3.121 0.644
C -0.103 2.255 -0.694

Rotational constants (GHz): 1.824, 0.756, 0.596

**O=C1CC[C@H](S)C[C@@H]1CO, C7H12O2S**

22
O=C1CC[C@H](S)C[C@@H]1CO
H 0.412 0.812 -2.541
C -1.198 -0.872 1.288
C -0.234 1.140 0.142
H 0.127 2.159 0.284
H -2.851 1.524 1.350
C 1.274 0.845 -1.867
H -2.075 -0.853 0.636
H 0.149 0.548 2.169
C 0.866 0.292 -0.511
S -1.913 1.612 2.302
C -0.694 0.554 1.471
H -1.095 1.197 -0.533
H -0.483 -2.759 0.448
H 1.743 0.297 0.147
H -1.518 -1.284 2.243
H 0.723 -1.844 1.361
C 0.412 -1.151 -0.611
O 0.457 -1.774 -1.654
H 2.063 -0.730 -2.610
C -0.116 -1.759 0.664
O 2.376 0.160 -2.421
H 1.574 1.886 -1.757

Rotational constants (GHz): 2.170, 0.654, 0.531

**O=C1CC[C@H](S)C[C@@H]1Cc1ccccc1, C13H16OS**

31
O=C1CC[C@H](S)C[C@@H]1Cc1ccccc1
S 3.221 -1.657 -1.313
H 0.456 -1.842 -0.227
H -0.349 3.837 2.687
H 1.956 0.198 -1.919
H -0.303 0.995 -1.029
C -0.985 0.685 1.584
C -0.468 -0.016 2.672
C -1.553 -0.032 0.391
H 0.488 0.094 4.589
H -2.484 0.440 0.075
C 0.709 -0.810 -0.494
H 0.576 2.568 4.603
H 1.647 -1.415 -3.768
O -2.367 -1.018 -2.066
C -0.321 -0.667 -3.251
C -0.586 -0.039 -0.791
C -0.374 2.756 2.685
C -1.227 -0.609 -2.044
H -0.862 -1.132 -4.072
C 0.968 -1.425 -2.917
H -1.340 2.640 0.775
C 0.143 2.044 3.763
H 1.208 -0.370 0.368
C 0.093 0.656 3.754
C 1.650 -0.828 -1.693
H -1.802 -1.062 0.650
H -0.069 0.358 -3.539
H 0.729 -2.472 -2.709
H -0.509 -1.098 2.674
H 2.687 -2.856 -1.046
C -0.932 2.080 1.607

Rotational constants (GHz): 0.770, 0.321, 0.251

**O=C1CC[C@H](S)C[C@H]1Cl, C6H9ClOS**

18
O=C1CC[C@H](S)C[C@H]1Cl
H 0.582 -0.606 2.199
C -1.469 0.886 -0.145
C -0.486 0.931 -1.286
H -1.659 0.559 1.957
H 1.344 -2.796 -0.093
H -0.175 -1.202 -1.436
H 1.756 0.417 0.273
Cl 0.027 2.166 1.685
H 1.167 -0.246 -2.039
C 0.422 -0.305 -1.248
O -2.668 0.948 -0.284
C 0.087 -0.526 1.233
H -0.522 -1.426 1.098
H -1.042 0.996 -2.218
S 2.260 -1.849 0.146
C 1.110 -0.447 0.105
C -0.858 0.669 1.233
H 0.124 1.830 -1.179

Rotational constants (GHz): 1.757, 0.805, 0.652